Computed conformers of CNc1cccc([N+](=O)[O-])c1C(N)=O (isolated molecules, atoms numbered as in the SMILES, hydrogens last, from a machine-learned potential, ±0.1 kcal/mol)

conformer	shape	ΔE (kcal/mol)
1	C1-N2-C3-C4 -9°; C6-C7-N8-O9 103°; C7-C11-C12-N13 -36°; C11-C12-N13-H22 -7°; hydrogen bond N2-H···O14 1.92 Å; hydrogen bond N13-H···O10 2.30 Å	0.00
2	C1-N2-C3-C4 -10°; C6-C7-N8-O9 -26°; C7-C11-C12-N13 114°; C11-C12-N13-H22 -33°	2.28